**Calculated geometry (gas phase, Å, at the energy minimum)**

27
C11H14O2
H 0.56 1.48 -3.03
H 2.80 -2.55 3.82
C 0.57 -0.40 0.49
H -0.94 1.03 1.03
C -0.17 -0.02 2.74
C 2.49 -2.74 2.79
H -3.59 2.56 -2.60
C 1.55 -1.67 2.30
H 3.38 -2.78 2.17
C 0.54 -0.12 -0.97
H -1.46 2.54 -3.91
H 0.78 -1.21 4.25
C -0.42 1.16 -2.69
H 2.09 -1.87 0.22
C -2.86 1.77 -2.45
H 2.02 -3.72 2.76
C 1.46 -1.36 0.95
C -1.46 2.23 -2.86
H -0.68 0.25 -3.24
H -2.88 1.48 -1.41
O -0.34 0.84 -1.29
C -0.25 0.28 1.39
C 0.72 -0.99 3.19
O 1.22 -0.69 -1.79
H -1.17 3.10 -2.27
H -3.16 0.90 -3.05
H -0.80 0.50 3.45

Structure: CCCOC(=O)c1cccc(C)c1

29
C11H15NO2
C -0.59 -1.18 -2.13
H 1.02 -1.38 -0.71
H 3.07 -1.91 2.60
C -1.74 0.55 -0.28
H -2.32 -0.77 -3.34
C 4.23 -0.43 1.53
C -1.81 -0.58 -2.40
H -3.91 1.71 -1.03
C -0.51 -0.06 -0.01
C 2.01 -0.07 2.67
H 2.18 1.00 2.72
H 3.76 -0.61 0.56
N -3.82 1.36 -3.15
H 4.47 0.63 1.60
H 3.79 -0.68 3.63
C -2.40 0.29 -1.48
H -4.52 0.17 -1.61
H -4.75 1.72 -3.35
C 0.07 -0.92 -0.93
C 3.30 -0.85 2.66
O 1.31 -0.37 1.45
H 5.16 -0.99 1.56
H -3.17 2.12 -3.31
H -2.16 1.22 0.45
C 0.15 0.27 1.29
O -0.31 1.04 2.10
H 1.37 -0.35 3.51
C -3.74 0.92 -1.76
H -0.14 -1.85 -2.85

Structure: CCCOC(=O)c1cccc(CN)c1

24
C10H11FO2
H 0.82 -1.18 3.08
C 2.07 -2.31 -0.36
H -3.24 1.29 -1.75
O -0.56 0.72 2.21
C 0.78 -0.82 0.98
H 3.15 -3.86 0.64
H -2.14 3.49 -1.24
O -0.43 0.93 -0.02
H -2.48 1.97 -3.19
H -0.60 2.84 -1.77
H 0.92 -0.69 -1.18
C 2.48 -3.01 0.76
C -0.14 0.34 1.15
C -2.29 1.56 -2.19
C 1.22 -1.22 -0.28
C -1.55 2.57 -1.32
C 2.03 -2.60 2.01
C 1.18 -1.51 2.12
H -1.70 0.65 -2.31
C -1.31 2.07 0.08
H 2.35 -3.13 2.89
H -2.23 1.75 0.56
H -0.84 2.82 0.71
F 2.50 -2.70 -1.57

Structure: CCCOC(=O)c1cccc(F)c1

26
C10H13NO2
H 3.07 0.41 1.09
H 2.89 1.22 -0.46
H -1.51 2.05 1.55
O 0.90 1.81 1.05
H -3.87 2.54 1.78
C 0.54 0.77 0.56
H -5.07 1.48 1.31
H -2.89 -2.16 -0.61
H 2.18 -1.24 -2.22
C 2.77 0.26 0.05
C -1.24 -0.89 -0.11
C -3.18 0.78 1.05
C 3.23 -0.99 -2.09
H -0.49 -1.52 -0.56
C -0.87 0.31 0.50
H 4.62 -0.59 -0.50
C -3.54 -0.42 0.44
H 3.43 -0.07 -2.63
C -2.58 -1.24 -0.14
N -4.14 1.57 1.68
H 3.39 -1.77 -0.08
H -4.59 -0.71 0.42
C -1.83 1.14 1.08
C 3.57 -0.83 -0.62
O 1.39 -0.12 0.01
H 3.82 -1.78 -2.55

Structure: CCCOC(=O)c1cccc(N)c1

31
C15H14O2
C 2.36 2.66 -2.31
H 1.17 1.95 -3.95
C 0.48 -1.19 2.39
C 1.40 2.88 -3.45
C 0.47 0.04 0.33
H 3.36 0.56 2.01
H 0.00 -1.88 3.07
H -0.03 0.35 -0.58
O 1.73 1.75 -1.39
H 0.47 3.32 -3.08
H -5.05 -2.75 0.07
C -1.86 -1.71 -0.41
H 2.24 -0.99 3.60
C -4.07 -2.36 0.30
C 1.74 0.53 0.62
C -3.74 -2.02 1.60
C 1.74 -0.70 2.68
H -4.47 -2.13 2.39
C 2.38 0.17 1.80
H -3.36 -2.48 -1.73
C -2.48 -1.52 1.90
C -1.52 -1.36 0.90
H 2.59 3.58 -1.78
C 2.44 1.47 -0.29
H -1.12 -1.61 -1.20
C -0.18 -0.83 1.21
O 3.54 1.92 -0.08
C -3.12 -2.21 -0.71
H 3.30 2.22 -2.64
H -2.24 -1.23 2.91
H 1.84 3.57 -4.17

Structure: CCOC(=O)c1cccc(-c2ccccc2)c1

24
C10H10O4
C 0.06 2.09 -1.23
C -0.12 1.65 3.00
H 0.97 -2.65 -2.42
H 0.06 4.20 -0.83
C 0.04 3.21 -0.41
H -0.19 0.41 4.39
C -0.02 3.05 0.97
H -0.05 3.90 1.64
C 0.03 0.81 -0.68
H -0.79 -2.65 -2.49
H -0.88 -3.89 -0.31
C 0.06 -2.68 -1.81
H 0.05 -4.80 -1.50
C -0.03 0.65 0.70
O 0.03 -1.52 -0.97
O -0.15 2.58 3.76
O -0.15 0.37 3.42
H 0.89 -3.89 -0.24
O 0.11 -0.25 -2.82
H 0.11 2.19 -2.31
C 0.06 -0.35 -1.61
H -0.06 -0.34 1.12
C -0.06 1.77 1.52
C 0.03 -3.89 -0.91

Structure: CCOC(=O)c1cccc(C(=O)O)c1